## Calculated conformers of CC(=O)N(c1ccc(Cl)nc1)S(=O)(=O)[C@H]1CCCCN1C(=O)O (gas phase, atoms numbered as in the SMILES, hydrogens last, from a machine-learned potential, ±0.004 eV)

conformer,shape,relative energy (eV)
1,C1-C2-N4-C5 7°; C2-N4-C5-C6 -115°; C2-N4-S12-O13 -179°; N4-S12-C15-C16 161°; C19-N20-C21-O22 175°,0.000
2,C1-C2-N4-C5 178°; C2-N4-C5-C6 106°; C2-N4-S12-O13 -156°; N4-S12-C15-C16 158°; C19-N20-C21-O22 179°,0.060
3,C1-C2-N4-C5 176°; C2-N4-C5-C6 -106°; C2-N4-S12-O13 36°; N4-S12-C15-C16 -174°; C19-N20-C21-O22 -1°,0.103
4,C1-C2-N4-C5 -177°; C2-N4-C5-C6 105°; C2-N4-S12-O13 -30°; N4-S12-C15-C16 158°; C19-N20-C21-O22 1°,0.115
5,C1-C2-N4-C5 179°; C2-N4-C5-C6 115°; C2-N4-S12-O13 -142°; N4-S12-C15-C16 118°; C19-N20-C21-O22 165°,0.143